Vibrations, calculated (gas phase, harmonic)

**C#Cc1c(C(=O)O)c(Br)cc(C)c1C(C)C, C13H13BrO2**

Vibrational wavenumbers, cm⁻¹: 39, 52, 58, 73, 121, 122, 128, 170, 186, 205, 216, 219, 226, 237, 265, 310, 325, 346, 410, 432, 447, 476, 506, 558, 577, 583, 608, 629, 665, 671, 686, 760, 794, 817, 874, 888, 924, 934, 978, 980, 1043, 1059, 1109, 1148, 1159, 1183, 1233, 1246, 1274, 1292, 1360, 1363, 1395, 1403, 1418, 1422, 1430, 1483, 1493, 1499, 1506, 1507, 1509, 1523, 1599, 1622, 1818, 2161, 3038, 3040, 3041, 3090, 3107, 3107, 3110, 3131, 3138, 3143, 3198, 3459, 3754
Zero-point energy: 141.7 kcal/mol
Entropy at 298.15 K (vibrations below 60 cm^-1 counted as 60): 552.6 J/(mol K)
Rotational constants (GHz): 0.626, 0.301, 0.221

**C=CCC#CCCO, C7H10O**

Vibrational wavenumbers, cm⁻¹: 23, 60, 106, 135, 172, 279, 289, 378, 400, 412, 522, 567, 595, 746, 870, 910, 943, 951, 961, 1020, 1067, 1076, 1100, 1165, 1212, 1240, 1248, 1324, 1357, 1371, 1388, 1430, 1446, 1474, 1475, 1518, 1695, 2313, 3024, 3032, 3049, 3062, 3096, 3114, 3149, 3164, 3245, 3800
Zero-point energy: 95.7 kcal/mol
Entropy at 298.15 K (vibrations below 60 cm^-1 counted as 60): 400.0 J/(mol K)
Rotational constants (GHz): 3.727, 0.995, 0.849

**Cc1ccc(Cl)c2cccc(C(F)F)c12, C12H9ClF2**

Vibrational wavenumbers, cm⁻¹: 25, 86, 118, 156, 181, 197, 239, 303, 319, 328, 336, 359, 377, 472, 495, 510, 530, 554, 579, 607, 653, 688, 748, 775, 798, 828, 839, 876, 950, 953, 978, 1003, 1052, 1064, 1067, 1078, 1139, 1151, 1170, 1199, 1226, 1258, 1285, 1341, 1368, 1380, 1389, 1425, 1434, 1449, 1495, 1512, 1530, 1555, 1628, 1639, 1659, 3046, 3118, 3147, 3178, 3185, 3200, 3216, 3226, 3230
Zero-point energy: 112.8 kcal/mol
Entropy at 298.15 K (vibrations below 60 cm^-1 counted as 60): 457.6 J/(mol K)
Rotational constants (GHz): 0.975, 0.377, 0.282

**COC(=O)CC(=O)Nc1cccc(S)c1, C10H11NO3S**

Vibrational wavenumbers, cm⁻¹: 18, 35, 62, 71, 95, 136, 140, 158, 184, 189, 246, 259, 288, 356, 379, 401, 426, 443, 503, 561, 588, 645, 687, 694, 719, 743, 779, 789, 887, 907, 914, 930, 950, 967, 980, 982, 1013, 1046, 1113, 1134, 1186, 1187, 1191, 1220, 1256, 1261, 1286, 1315, 1351, 1378, 1456, 1467, 1483, 1498, 1507, 1514, 1595, 1641, 1652, 1748, 1774, 2718, 3058, 3072, 3157, 3162, 3179, 3189, 3190, 3206, 3243, 3520
Zero-point energy: 124.5 kcal/mol
Entropy at 298.15 K (vibrations below 60 cm^-1 counted as 60): 518.8 J/(mol K)
Rotational constants (GHz): 1.329, 0.219, 0.193